Distorted molecules, calculated positions (Å) and forces (eV/Å, ±0.009). Atoms in the order of the SMILES, hydrogens last

C=C[C@@H](Cc1ccccc1)S/C=C/S(C)(=O)=O:

Energy above the relaxed shape: 0.71 eV

Positions:
C1 -1.29 1.38 0.14
C2 -0.61 0.46 0.81
C3 0.57 -0.24 0.24
C4 1.82 -0.17 1.21
C5 2.27 1.29 1.37
C6 2.97 1.88 0.30
C7 3.38 3.17 0.39
C8 3.15 3.96 1.53
C9 2.41 3.31 2.58
C10 1.97 1.95 2.49
S11 0.24 -2.05 0.05
C12 -1.06 -2.02 -1.06
C13 -1.57 -3.08 -1.62
S14 -2.84 -2.86 -2.81
C15 -4.32 -3.50 -1.94
O16 -2.62 -3.76 -3.91
O17 -3.08 -1.46 -3.00
H18 -1.00 1.70 -0.88
H19 -2.16 1.85 0.56
H20 -0.88 0.20 1.81
H21 0.82 0.11 -0.72
H22 2.62 -0.82 0.83
H23 1.52 -0.57 2.16
H24 3.20 1.33 -0.56
H25 3.94 3.64 -0.42
H26 3.46 4.92 1.61
H27 2.18 3.93 3.45
H28 1.49 1.55 3.29
H29 -1.45 -1.02 -1.31
H30 -1.26 -4.07 -1.47
H31 -5.14 -3.41 -2.67
H32 -4.16 -4.53 -1.65
H33 -4.56 -2.89 -1.09

Forces:
C1 0.13 0.50 -1.08
C2 0.46 -0.19 -0.34
C3 0.59 -1.01 2.20
C4 -0.44 0.90 -0.82
C5 0.37 -3.10 -2.74
C6 -0.73 0.19 1.60
C7 0.87 1.68 -0.06
C8 -2.35 -4.40 1.13
C9 0.73 0.80 -1.00
C10 1.55 4.39 -0.02
S11 0.44 0.16 0.52
C12 0.23 2.34 0.32
C13 -1.31 -0.37 -1.41
S14 -1.39 -0.96 1.16
C15 0.39 0.12 -1.16
O16 0.22 0.25 0.00
O17 0.26 0.32 -0.27
H18 -0.24 -0.35 0.77
H19 -0.23 0.20 0.15
H20 -0.17 -0.16 0.32
H21 0.38 0.70 -1.37
H22 -0.11 0.22 -0.12
H23 -0.19 -0.15 0.40
H24 0.18 -0.86 -1.06
H25 -0.12 -0.25 -0.04
H26 0.71 2.27 0.20
H27 -0.02 -0.37 0.02
H28 -1.30 -1.19 1.85
H29 0.19 -0.67 0.11
H30 0.39 -1.19 0.17
H31 0.38 -0.18 0.21
H32 0.01 -0.04 -0.09
H33 0.11 0.38 0.45

CS(=O)(=O)C1=NOCC1:

Energy above the relaxed shape: 8.28 eV

Positions:
C1 2.58 -0.57 -0.12
S2 0.98 -1.18 0.52
O3 1.04 -1.10 2.09
O4 0.38 -2.36 0.07
C5 0.01 0.06 0.04
N6 0.07 0.79 -0.78
O7 -0.89 1.93 -0.88
C8 -2.24 1.24 -0.73
C9 -1.45 0.03 0.55
H10 2.41 -0.67 -1.31
H11 3.12 -1.43 0.17
H12 2.83 0.33 0.32
H13 -2.54 0.75 -1.30
H14 -2.93 1.94 0.00
H15 -1.61 0.71 1.49
H16 -2.07 -0.83 0.34

Forces:
C1 -2.80 -4.29 -3.87
S2 2.80 1.05 7.96
O3 0.24 0.30 -5.50
O4 -0.06 -2.17 -1.90
C5 -8.48 -9.42 12.52
N6 5.01 14.85 -14.98
O7 -1.58 -3.05 -0.83
C8 10.62 13.14 21.69
C9 -2.39 4.06 0.39
H10 0.72 0.92 2.79
H11 1.41 -0.32 0.27
H12 0.46 1.97 0.72
H13 -8.07 -12.34 -16.28
H14 1.65 -1.78 -2.46
H15 0.19 -2.22 -1.41
H16 0.27 -0.72 0.90

CP(C)C1=CCC[C@@H]1CC(=O)O:

Energy above the relaxed shape: 0.30 eV

Positions:
C1 -1.11 -1.31 -1.92
P2 -1.24 -1.18 -0.12
C3 -0.91 -2.93 0.35
C4 0.39 -0.41 0.26
C5 1.48 -0.99 0.71
C6 2.62 -0.06 0.91
C7 1.92 1.31 0.84
C8 0.64 1.06 0.01
C9 -0.47 1.99 0.54
C10 -1.65 2.11 -0.44
O11 -1.66 1.88 -1.61
O12 -2.76 2.50 0.20
H13 -0.25 -1.83 -2.22
H14 -1.96 -1.87 -2.29
H15 -1.15 -0.31 -2.38
H16 0.01 -3.30 -0.16
H17 -1.79 -3.48 0.04
H18 -0.75 -2.97 1.37
H19 1.55 -2.06 0.94
H20 3.35 -0.18 0.11
H21 3.13 -0.20 1.86
H22 1.67 1.67 1.84
H23 2.55 2.04 0.37
H24 0.75 1.27 -1.04
H25 -0.84 1.70 1.50
H26 -0.10 3.02 0.66
H27 -3.49 2.59 -0.47

Forces:
C1 -1.01 0.73 -0.39
P2 0.27 0.28 0.59
C3 0.74 0.58 -2.05
C4 -1.12 -0.05 -0.89
C5 0.23 -1.56 0.69
C6 0.14 0.48 0.42
C7 -0.01 -0.54 -0.49
C8 -0.52 0.86 1.61
C9 -0.09 0.62 -2.02
C10 -0.12 -0.46 0.90
O11 0.59 -0.02 -0.64
O12 -1.39 0.56 -0.35
H13 1.18 -0.48 -0.33
H14 -0.18 0.04 0.03
H15 0.07 -0.40 0.22
H16 -0.71 0.03 0.14
H17 -0.03 -0.38 0.08
H18 0.01 -0.27 1.82
H19 0.07 0.53 -0.13
H20 0.18 0.01 -0.09
H21 0.07 -0.09 -0.08
H22 -0.07 -0.15 -0.07
H23 0.43 0.64 -0.22
H24 0.24 -0.02 -0.43
H25 -0.36 -0.47 0.86
H26 0.12 -0.24 -0.08
H27 1.29 -0.24 0.89

N[C@@H]1C(=O)OC[C@@H]1N:

Energy above the relaxed shape: 6.04 eV

Positions:
N1 0.58 -1.68 1.06
C2 0.70 -0.55 -0.12
C3 1.38 0.41 0.06
O4 2.38 0.59 0.74
O5 1.15 1.43 -0.58
C6 -0.19 1.16 -1.22
C7 -0.76 -0.15 -0.41
N8 -1.54 0.11 0.82
H9 0.34 -0.93 1.80
H10 1.48 -2.05 1.07
H11 0.98 -1.27 -0.72
H12 -1.05 1.88 -1.15
H13 -0.05 0.89 -2.45
H14 -1.35 -0.75 -1.01
H15 -2.39 0.71 0.50
H16 -1.79 -0.73 1.17

Forces:
N1 -2.93 4.72 -0.36
C2 -14.55 -16.66 2.81
C3 14.72 12.45 6.33
O4 0.96 -2.14 1.68
O5 -6.17 5.39 -5.69
C6 -1.93 -1.28 -2.25
C7 2.83 3.02 -0.06
N8 0.28 5.24 -2.82
H9 1.28 -2.40 -0.43
H10 2.10 -0.41 1.12
H11 1.86 -2.95 -4.67
H12 1.71 0.53 0.10
H13 -0.20 0.66 3.57
H14 -0.39 -1.56 -1.72
H15 1.78 -1.72 1.18
H16 -1.35 -2.89 1.23

O=C(/C=C\S)OCOC(F)(F)F:

Energy above the relaxed shape: 0.34 eV

Positions:
O1 -1.70 -0.31 -0.61
C2 -0.97 0.09 0.27
C3 -1.31 0.29 1.70
C4 -2.45 -0.04 2.26
S5 -3.90 -0.64 1.52
O6 0.36 0.48 0.04
C7 0.71 0.34 -1.29
O8 2.03 0.80 -1.39
C9 3.02 -0.09 -1.21
F10 2.90 -0.75 -0.10
F11 2.99 -1.05 -2.23
F12 4.16 0.48 -1.24
H13 -0.52 0.65 2.35
H14 -2.58 0.14 3.29
H15 -3.39 -0.75 0.27
H16 0.63 -0.65 -1.62
H17 0.08 1.00 -1.93

Forces:
O1 0.59 0.12 0.12
C2 0.63 0.64 0.69
C3 2.58 0.19 -1.33
C4 -2.16 -0.42 -0.35
S5 0.11 -0.19 -0.33
O6 -2.15 -0.54 1.30
C7 -0.21 1.66 -1.24
O8 0.76 0.68 -0.37
C9 -1.25 -1.49 -1.69
F10 -0.21 -0.81 1.24
F11 0.05 1.05 0.93
F12 0.98 0.92 -0.32
H13 0.04 0.06 -0.23
H14 -0.08 0.07 0.99
H15 -0.21 0.07 0.46
H16 -0.12 -1.49 -0.41
H17 0.66 -0.52 0.54

CC(=O)OC/C=N\O:

Energy above the relaxed shape: 4.22 eV

Positions:
C1 -1.13 -2.45 -0.59
C2 -0.30 -1.54 0.00
O3 0.60 -1.95 0.54
O4 -0.55 -0.34 -0.17
C5 0.51 0.58 0.22
C6 -0.06 1.90 -0.13
N7 0.78 2.86 0.09
O8 1.65 2.61 1.01
H9 -2.26 -2.04 -0.37
H10 -1.30 -3.64 -0.43
H11 -1.22 -2.65 -1.77
H12 1.45 0.38 -0.11
H13 0.50 0.40 1.20
H14 -0.78 2.16 -0.71
H15 2.28 3.51 1.14

Forces:
C1 -9.96 -5.65 -5.16
C2 -1.56 -1.62 -2.03
O3 8.58 -2.54 5.45
O4 -1.14 5.38 -2.15
C5 -5.19 -0.18 -0.63
C6 7.16 0.02 3.01
N7 -3.96 2.31 -1.71
O8 5.36 2.15 2.51
H9 2.30 -0.99 -0.71
H10 1.46 2.92 1.14
H11 0.79 1.74 2.21
H12 2.40 -0.71 -1.68
H13 0.65 0.05 4.04
H14 -4.24 0.71 -3.56
H15 -2.66 -3.60 -0.74